## Conformers, calculated (isolated molecules, atoms numbered as in the SMILES, hydrogens last, machine-learned potential, ±0.1 kcal/mol)

### C=CCC(=O)/N=C/CC(=O)O

conformer: shape | ΔE (kcal/mol)
- 1: C1-C2-C3-C4 -129°; C2-C3-C4-O5 -12°; C3-C4-N6-C7 -131°; N6-C7-C8-C9 -127°; C7-C8-C9-O10 -2° | 0.00
- 2: C1-C2-C3-C4 -128°; C2-C3-C4-O5 -12°; C3-C4-N6-C7 -128°; N6-C7-C8-C9 -124°; C7-C8-C9-O10 -1° | 0.01
- 3: C1-C2-C3-C4 -109°; C2-C3-C4-O5 -99°; C3-C4-N6-C7 150°; N6-C7-C8-C9 7°; C7-C8-C9-O10 172°; hydrogen bond O11-H···N6 1.76 Å | 0.97
- 4: C1-C2-C3-C4 -112°; C2-C3-C4-O5 -101°; C3-C4-N6-C7 148°; N6-C7-C8-C9 0°; C7-C8-C9-O10 -180°; hydrogen bond O11-H···N6 1.76 Å | 0.97

### C=CCC(=O)/N=C/SC

- 1: C1-C2-C3-C4 -129°; C2-C3-C4-O5 -11°; C3-C4-N6-C7 -152°; N6-C7-S8-C9 2° | 0.00
- 2: C1-C2-C3-C4 -116°; C2-C3-C4-O5 130°; C3-C4-N6-C7 150°; N6-C7-S8-C9 -2° | 0.17
- 3: C1-C2-C3-C4 117°; C2-C3-C4-O5 88°; C3-C4-N6-C7 -155°; N6-C7-S8-C9 2° | 0.74